Torsional energies (computed, gas phase, the rest relaxed at each angle, atoms numbered as in the SMILES, hydrogens last, ±0.004 eV)

COc1ccn[nH]1

C1-O2-C3-C4 angle (degrees): torsional energy (eV)
0: 0.000
30: 0.039
60: 0.102
90: 0.137
120: 0.162
150: 0.153
180: 0.133
210: 0.153
240: 0.162
270: 0.137
300: 0.102
330: 0.039

C1CC1[C@@H]1C[C@@H]1[C@@H]1CO1

C2-C3-C4-C5 angle (degrees): torsional energy (eV)
0: 0.267
30: 0.152
60: 0.139
90: 0.116
120: 0.076
150: 0.039
180: 0.023
210: 0.075
240: 0.082
270: 0.017
300: 0.006
330: 0.148

C#CCC(N)=S

C2-C3-C4-N5 angle (degrees): torsional energy (eV)
0: 0.000
30: 0.018
60: 0.081
90: 0.146
120: 0.189
150: 0.196
180: 0.196
210: 0.196
240: 0.189
270: 0.146
300: 0.081
330: 0.018

C#CC[C@@H]1CC=CCC1

C2-C3-C4-C5 angle (degrees): torsional energy (eV)
0: 0.197
30: 0.121
60: 0.005
90: 0.077
120: 0.194
150: 0.120
180: 0.001
210: 0.050
240: 0.150
270: 0.083
300: 0.000
330: 0.083

N[C@@H]1CC(=O)OC1=O

H9-N1-C2-C3 angle (degrees): torsional energy (eV)
0: 0.180
30: 0.150
60: 0.123
90: 0.142
120: 0.131
150: 0.046
180: 0.000
210: 0.031
240: 0.040
270: 0.006
300: 0.032
330: 0.118